Conformers of CC(C)(C)[C@](C)(CNO)c1ccc(SCS)cc1 (computed, isolated molecules, atoms numbered as in the SMILES, hydrogens last, machine-learned potential, ±0.1 kcal/mol)

conformer: shape | relative energy (kcal/mol)
- 1: C1-C2-C5-C6 167°; C2-C5-C7-N8 177°; C5-C7-N8-O9 101°; C7-N8-O9-H34 -112°; C2-C5-C10-C11 -100° | 0.00
- 2: C1-C2-C5-C6 48°; C2-C5-C7-N8 -177°; C5-C7-N8-O9 -77°; C7-N8-O9-H34 -124°; C2-C5-C10-C11 84° | 0.04
- 3: C1-C2-C5-C6 45°; C2-C5-C7-N8 168°; C5-C7-N8-O9 88°; C7-N8-O9-H34 -119°; C2-C5-C10-C11 -98° | 0.04
- 4: C1-C2-C5-C6 161°; C2-C5-C7-N8 62°; C5-C7-N8-O9 175°; C7-N8-O9-H34 125°; C2-C5-C10-C11 -98° | 0.76
- 5: C1-C2-C5-C6 168°; C2-C5-C7-N8 176°; C5-C7-N8-O9 -97°; C7-N8-O9-H34 126°; C2-C5-C10-C11 -95° | 0.79